Enthalpies of homolysis, calculated (isolated molecules, 298.15 K, ±0.02 eV):

CSCC(=O)c1cccc(CO)c1

| bond | radicals formed | enthalpy of homolysis (eV) |
| --- | --- | --- |
| C-S | [CH3] + O=C(C[S])c1cccc(CO)c1 | 3.257 |
| C-S | C[S] + [CH2]C(=O)c1cccc(CO)c1 | 2.931 |
| C-C | [CH2]SC + O=[C]c1cccc(CO)c1 | 3.326 |
| C-C | CSC[C]=O + OCc1c[c]ccc1 | 4.271 |
| C-C | CSCC(=O)c1c[c]ccc1 + [CH2]O | 4.308 |
| C-O | [CH2]c1cccc(C(=O)CSC)c1 + [OH] | 3.546 |
| C-H | [CH2]SCC(=O)c1cccc(CO)c1 + [H] | 4.102 |
| C-H | CS[CH]C(=O)c1cccc(CO)c1 + [H] | 3.655 |
| C-H | CSCC(=O)c1[c]ccc(CO)c1 + [H] | 4.850 |
| C-H | CSCC(=O)c1c[c]cc(CO)c1 + [H] | 4.887 |
| C-H | CSCC(=O)c1cc[c]c(CO)c1 + [H] | 4.887 |
| C-H | CSCC(=O)c1cccc([CH]O)c1 + [H] | 3.613 |
| O-H | CSCC(=O)c1cccc(C[O])c1 + [H] | 4.559 |
| C-H | CSCC(=O)c1[c]c(CO)ccc1 + [H] | 4.845 |

CC(C)c1ccc(C#N)nn1

| bond | radicals formed | enthalpy of homolysis (eV) |
| --- | --- | --- |
| C-C | [CH3] + C[CH]c1ccc(C#N)nn1 | 3.330 |
| C-C | C[CH]C + N#Cc1cc[c]nn1 | 4.395 |
| C-C | CC(C)c1cc[c]nn1 + [C]#N | 5.480 |
| C-H | [CH2]C(C)c1ccc(C#N)nn1 + [H] | 4.448 |
| C-H | C[C](C)c1ccc(C#N)nn1 + [H] | 3.706 |
| C-H | CC(C)c1[c]cc(C#N)nn1 + [H] | 4.831 |
| C-H | CC(C)c1c[c]c(C#N)nn1 + [H] | 4.873 |

NC1CCN([N+](=O)[O-])C1

| bond | radicals formed | enthalpy of homolysis (eV) |
| --- | --- | --- |
| C-N | [NH2] + O=[N+]([O-])N1C[CH]CC1 | 3.698 |
| N-H | [NH]C1CCN([N+](=O)[O-])C1 + [H] | 4.394 |
| C-H | N[C]1CCN([N+](=O)[O-])C1 + [H] | 3.959 |
| C-H | NC1[CH]CN([N+](=O)[O-])C1 + [H] | 4.306 |
| C-H | NC1C[CH]N([N+](=O)[O-])C1 + [H] | 3.996 |
| C-H | NC1[CH]N([N+](=O)[O-])CC1 + [H] | 4.002 |
| N-N | NC1CC[N]C1 + O=[N+][O-] | 2.027 |

CC(=O)OCC(C)(C)Br

| bond | radicals formed | enthalpy of homolysis (eV) |
| --- | --- | --- |
| C-C | [CH3] + CC(C)(Br)CO[C]=O | 4.095 |
| C-O | C[C]=O + CC(C)(Br)C[O] | 4.282 |
| C-O | CC([O])=O + [CH2]C(C)(C)Br | 3.743 |
| C-C | [CH2]OC(C)=O + C[C](C)Br | 3.784 |
| C-C | C[C](Br)COC(C)=O + [CH3] | 3.839 |
| C-Br | C[C](C)COC(C)=O + [Br] | 3.058 |
| C-H | [CH2]C(=O)OCC(C)(C)Br + [H] | 4.274 |
| C-H | CC(=O)O[CH]C(C)(C)Br + [H] | 4.124 |
| C-H | [CH2]C(C)(Br)COC(C)=O + [H] | 4.350 |